Reaction enthalpies from bond strengths, computed (isolated molecules, 298.15 K, bond dissociation enthalpies in kJ/mol, machine-learned potential, ±2 kJ/mol):

C#Cc1ncc(C(N)=O)cn1 + CCl (chloromethane) → Cc1ncc(C(N)=O)cn1 + C#CCl (chloroacetylene); broken C-C in C#Cc1ncc(C(N)=O)cn1 557.9, C-Cl in CCl (chloromethane) 349.7; formed C-C in Cc1ncc(C(N)=O)cn1 433.0, C-Cl in C#CCl (chloroacetylene) 458.6; ΔH 907.6 - 891.6 = 16.0 kJ/mol